Relaxed molecules: computed positions (nm); atoms in no particular order

25
C8H15NO
H -0.0753 -0.1922 -0.1429
C -0.0049 0.0797 -0.0993
H -0.1232 -0.0467 0.0320
O 0.1302 0.0895 0.1779
H -0.0729 0.2454 0.0963
C -0.0225 -0.1426 -0.2246
H 0.0936 -0.1954 0.0557
H -0.2242 0.1720 0.0428
H -0.0902 0.1151 -0.1580
C 0.1963 -0.0299 -0.1930
H 0.0634 0.1639 -0.0866
C 0.0642 -0.0312 -0.1738
H 0.0361 -0.2173 -0.2776
C -0.0570 0.0396 0.0398
C -0.1342 0.1550 0.1021
H -0.0987 -0.1037 -0.2923
H 0.1797 -0.1567 0.2072
C 0.0613 0.0028 0.1282
H 0.2461 -0.1098 -0.2461
C 0.0876 -0.1433 0.1512
H -0.0957 0.1335 0.3009
H 0.0036 -0.1854 0.2066
H 0.2573 0.0515 -0.1561
N -0.1746 0.1214 0.2386
H -0.2463 0.1849 0.2707

SMILES: C=C(C)C[C@H](CN)C(C)=O


21
C6H12FNSi
H 0.1333 -0.0584 0.1307
H 0.0338 -0.0899 0.3517
F -0.1354 -0.0922 0.5094
N -0.1672 -0.0545 0.3774
C -0.0881 -0.0978 -0.1820
H -0.0950 -0.0746 -0.2884
H -0.1663 0.0031 0.1302
Si 0.0326 0.0161 -0.0967
C 0.2038 -0.0045 -0.1677
H -0.0300 0.2224 -0.2183
H 0.0436 0.2612 -0.0627
H -0.1236 0.2063 -0.0697
C 0.0390 -0.0283 0.0854
H 0.2755 0.0605 -0.1174
C -0.0605 -0.0600 0.3072
H 0.2387 -0.1074 -0.1571
H -0.1880 -0.0880 -0.1392
H 0.2051 0.0203 -0.2739
C -0.0247 0.1929 -0.1133
H -0.0578 -0.2021 -0.1721
C -0.0682 -0.0254 0.1665

SMILES: C[Si](C)(C)/C=C/C=N/F